Electron affinities of radicals (calculated, gas phase, 298.15 K, machine-learned potential, ±2 kJ/mol):

| radical | anion | electron affinity (kJ/mol) |
| --- | --- | --- |
| C=CC(OC=CB([O])O)[N+](=O)[O-] | C=CC(OC=CB([O-])O)[N+](=O)[O-] | 335 |